Calculated reaction enthalpies from bond strengths (gas phase, 298.15 K, bond dissociation enthalpies in kcal/mol, from a machine-learned potential, ±0.5 kcal/mol)

CN(C)CN=CCS + CCl → CN=CCS + CN(C)CCl: ΔH -3.8 kcal/mol
  broken: N-C in CN(C)CN=CCS 69.9, C-Cl in CCl 83.6
  formed: N-C in CN=CCS 75.4, C-Cl in CN(C)CCl 81.9